## Reaction energies (computed, isolated molecules, 298.15 K, ±0.02 eV)

| reaction | type | heat of reaction (eV) |
| --- | --- | --- |
| OCC1CNSC1 -> C=C1CNSC1 + water, O | loss of water | 0.340 |
| OCC1CNSC1 + chlorine, ClCl -> OCC1(Cl)CNSC1 + hydrogen chloride, Cl | chlorination of a saturated carbon | -1.472 |
| OCC1CNSC1 + methane, C -> CC1CNSC1 + methanol, CO | exchange of groups with methane | 0.229 |
| OCC1CNSC1 + chlorine, ClCl -> OCC1CNSC1Cl + hydrogen chloride, Cl | chlorination of a saturated carbon | -1.259 |
| OCC1CNSC1 -> O=CC1CNSC1 + hydrogen, [H][H] | loss of hydrogen from the alcohol | 0.768 |